**Tautomers, calculated (isolated molecules, 298.15 K, ±2 kJ/mol)**

| tautomer A | tautomer B | ΔH (A to B) (kJ/mol) | ΔG (A to B) (kJ/mol) |
| --- | --- | --- | --- |
| CCC=Cc1cccc(C(C)=O)c1 | C=C(O)c1cccc(C=CCC)c1 | 52 | 54 |
| CCC=Cc1cccc(C(N)=O)c1 | CCC=Cc1cccc(C(=N)O)c1 | 48 | 49 |